Tautomeric equilibria, calculated (isolated molecules, 298.15 K, ±0.018 eV):

tautomer A: tautomer B, ΔH (A to B) (eV), ΔG (A to B) (eV), B at equilibrium (%)
[O-][N+](O)=C1C=CC1: O=[N+]([O-])C1C=CC1, -0.532, -0.527, >99
O=C1CCC1: OC1=CCC1, 0.645, 0.662, <1
S=C1CC(Br)C1: SC1=CC(Br)C1, 0.126, 0.114, 1
S=C1CC(C2CO2)C1: SC1=CC(C2CO2)C1, 0.220, 0.194, <1
C=C(O)C1CCCC1=S: CC(=O)C1CCC=C1S, -0.443, -0.501, >99
CC(=O)C1=C(S)CCC1: CC(=O)C1CCC=C1S, 0.265, 0.238, <1
C=C(O)C1CCC=C1S: CC(=O)C1CCC=C1S, -0.467, -0.484, >99
CC(O)=C1CCCC1=S: CC(=O)C1CCC=C1S, 0.278, 0.242, <1
CC(O)=CC1=CCCC1: CC(=O)CC1=CCCC1, -0.267, -0.304, >99
CC(=O)C=C1CCCC1: CC(=O)CC1=CCCC1, 0.070, 0.044, 15
C=C(O)CC1=CCCC1: CC(=O)CC1=CCCC1, -0.485, -0.516, >99
C=C(O)C=C1CCCC1: CC(=O)CC1=CCCC1, -0.473, -0.521, >99
CC(O)=CC1C=CCC1: CC(=O)CC1C=CCC1, -0.429, -0.472, >99
C=C(O)CC1C=CCC1: CC(=O)CC1C=CCC1, -0.507, -0.537, >99
C=C(O)NC1C=CCC1: CC(=O)NC1C=CCC1, -1.054, -1.097, >99
CC(O)=NC1C=CCC1: CC(=O)NC1C=CCC1, -0.589, -0.603, >99
C=C(O)OC1=CCCC1: CC(=O)OC1=CCCC1, -1.104, -1.131, >99
C=C(O)OC1C=CCC1: CC(=O)OC1C=CCC1, -1.123, -1.154, >99
COC(O)=C1C=CCC1: COC(=O)C1C=CCC1, -1.037, -0.997, >99
N#CCC1=C(N)CCC1: N#CCC1CCC=C1N, 0.045, 0.052, 12
N#CCC1CCCC1=N: N#CCC1CCC=C1N, 0.122, 0.122, <1